Geometry, calculated (gas phase, Å, at the energy minimum):

19
C6H7N5O
C -0.286 0.848 0.064
H -0.690 1.406 0.908
N 3.250 1.144 -0.571
C 1.174 1.153 0.058
N 3.129 1.840 0.455
N -0.604 -2.861 -0.019
H -1.375 -0.778 2.363
H 0.156 -1.686 -1.559
H -1.393 -3.256 1.807
H -2.008 1.156 -1.188
N 1.826 1.887 0.906
N -1.072 -2.530 1.195
C -0.517 -0.616 0.301
C -0.264 -1.701 -0.567
C -1.038 -1.202 1.433
C -0.937 1.338 -1.232
H -0.766 2.404 -1.373
H -0.532 0.805 -2.090
O 1.947 0.650 -0.892

Structure: C[C@@H](c1cn[nH]c1)c1nnno1

24
C7H13O3P
H 1.642 0.895 -0.252
C -0.982 -1.299 1.394
C 1.324 -1.163 -0.684
H -0.443 -2.171 1.020
O -1.380 1.170 -1.031
H -2.158 2.970 -0.546
H -0.833 3.041 -1.732
O 2.295 -1.729 -0.272
H 0.301 1.106 -2.201
H -1.490 -1.198 -1.463
C -0.574 -0.861 -1.945
C -0.196 0.522 -1.419
C -1.192 2.558 -0.819
P 0.033 0.231 1.409
C 0.804 0.200 -0.300
O 0.501 -1.738 -1.598
H 2.254 0.385 2.370
H 1.127 -0.459 3.428
H -0.485 2.740 -0.006
H -1.284 -1.497 2.423
H 1.858 -1.311 2.045
H -0.697 -0.890 -3.023
C 1.460 -0.361 2.395
H -1.884 -1.140 0.807

Structure: CO[C@@H]1COC(=O)[C@@H]1P(C)C

21
C5H8N2O6
O -3.184 0.045 0.636
O 3.447 0.466 -2.973
N 3.694 0.182 -1.838
H -5.172 0.227 0.364
H 0.387 0.121 -0.582
H -4.200 1.424 -0.537
H -0.950 0.445 1.910
O -1.783 0.457 -1.073
O 4.751 -0.027 -1.300
O 2.537 0.087 -1.038
C 2.817 -0.273 0.321
C -0.899 -0.228 1.053
H 3.329 -1.231 0.367
N 0.375 -0.136 0.393
H -4.277 -0.253 -1.106
C -1.982 0.133 0.070
C -4.279 0.386 -0.228
C 1.505 -0.386 1.075
H -1.079 -1.233 1.435
O 1.532 -0.693 2.253
H 3.431 0.485 0.800

Structure: COC(=O)CNC(=O)CO[N+](=O)[O-]

21
C5H9ClFNO3S
H 2.118 -1.739 1.417
H -1.121 1.750 -3.025
C -0.778 0.200 -0.182
N -0.480 1.040 -2.699
S 0.099 1.386 -1.199
C -0.535 0.466 1.301
C 1.084 -1.426 1.305
O -0.378 2.673 -0.807
F 0.323 -2.239 2.122
C 0.860 0.011 1.705
H -1.285 -0.096 1.857
Cl -1.813 -2.286 -0.089
H 1.622 0.618 1.221
H -0.336 -1.358 -1.633
C -0.418 -1.234 -0.559
H -1.822 0.373 -0.438
H -0.682 1.523 1.513
O 0.778 -1.698 -0.032
H 0.277 0.873 -3.346
H 0.993 0.085 2.783
O 1.494 1.078 -1.214

Structure: NS(=O)(=O)[C@@H]1CC[C@@H](F)O[C@H]1Cl

21
C5H9ClFNO3S
H 0.617 0.399 -1.679
S -1.844 -0.645 -0.725
N -2.883 -1.094 0.453
H 1.190 2.246 0.693
H 2.120 2.152 -0.804
H 0.835 -1.625 -0.116
H -2.799 -2.068 0.705
H -0.368 1.766 -1.178
H 3.154 0.865 1.128
O -2.495 0.413 -1.431
O -1.334 -1.790 -1.413
F 2.924 -0.255 -0.512
C -0.463 0.079 0.159
Cl -0.217 -2.010 1.926
C 2.348 0.488 0.504
C 0.506 -0.970 0.688
H -3.823 -0.809 0.218
C 0.296 0.986 -0.817
O 1.608 -0.357 1.324
H -0.880 0.652 0.987
C 1.507 1.579 -0.111

Structure: NS(=O)(=O)[C@@H]1CC[C@H](F)O[C@H]1Cl